**Calculated tautomers (gas phase, 298.15 K, ±0.016 eV)**

tautomer A: tautomer B; ΔH (A to B) (eV); ΔG (A to B) (eV)
CC(=O)NC=CC=O: C=C(O)N=CCC=O; 1.376; 1.363
CC(=O)NC=CC=O: C=C(O)NC=CC=O; 1.159; 1.151
CC(=O)NC=CC=O: C=C(O)N=CC=CO; 1.444; 1.458
CC(=O)NC=CC=O: CC(O)=NC=CC=O; 0.725; 0.695